Bond lengths and angles of C[S@@](=O)/C=C/[C@@H]1C[C@@H]1c1ccncc1 (calculated, isolated molecules, atoms numbered as in the SMILES, hydrogens last)

bond: length (Å)
- C1-S2: 1.800
- S2=O3: 1.481
- S2-C4: 1.775
- C4=C5: 1.331
- C5-C6: 1.475
- C6-C7: 1.501
- C7-C8: 1.496
- C8-C9: 1.486
- C9:C10: 1.390
- C10:C11: 1.392
- C11:N12: 1.333
- N12:C13: 1.338
- C13:C14: 1.387
- C8-C6: 1.533
- C14:C9: 1.394
- C1-H15: 1.088
- C1-H16: 1.089
- C1-H17: 1.087
- C4-H18: 1.083
- C5-H19: 1.086
- C6-H20: 1.081
- C7-H21: 1.079
- C7-H22: 1.080
- C8-H23: 1.082
- C10-H24: 1.081
- C11-H25: 1.083
- C13-H26: 1.082
- C14-H27: 1.082

angle: value (degrees)
- C1-S2-O3: 106.9
- C1-S2-C4: 95.4
- O3-S2-C4: 107.3
- S2-C4-C5: 119.0
- C4-C5-C6: 126.3
- C5-C6-C7: 122.6
- C5-C6-C8: 119.1
- C7-C6-C8: 59.1
- C6-C7-C8: 61.5
- C7-C8-C9: 121.3
- C7-C8-C6: 59.4
- C9-C8-C6: 119.3
- C8-C9-C10: 122.8
- C8-C9-C14: 120.2